# Vibrations of C=CCCSSCCC, C7H14S2 (computed, gas phase, harmonic)

Harmonic vibrations (cm^-1): 29, 48, 82, 90, 98, 150, 182, 214, 243, 266, 295, 363, 385, 467, 522, 657, 664, 721, 745, 799, 857, 910, 919, 939, 983, 1025, 1040, 1059, 1076, 1119, 1126, 1183, 1250, 1256, 1264, 1310, 1318, 1328, 1357, 1374, 1416, 1458, 1462, 1465, 1490, 1500, 1507, 1515, 1692, 3028, 3034, 3037, 3043, 3047, 3073, 3080, 3099, 3109, 3113, 3118, 3141, 3152, 3234
Zero-point energy: 123.7 kcal/mol
Entropy at 298.15 K (vibrations below 60 cm^-1 counted as 60): 460.5 J/(mol K)
Rotational constants (GHz): 1.230, 0.802, 0.560